**Conformers, calculated (gas phase, atoms numbered as in the SMILES, hydrogens last, from a machine-learned potential, ±0.1 kcal/mol)**

**C=C/C=C(\O)C(=O)C#N**

conformer: shape | relative energy (kcal/mol)
1: C1-C2-C3-C4 180°; C3-C4-O5-H14 180°; C3-C4-C6-O7 -180°; hydrogen bond O5-H···O7 2.09 Å | 0.00
2: C1-C2-C3-C4 0°; C3-C4-O5-H14 -180°; C3-C4-C6-O7 180°; hydrogen bond O5-H···O7 2.05 Å | 1.85
3: C1-C2-C3-C4 180°; C3-C4-O5-H14 0°; C3-C4-C6-O7 180° | 6.59
4: C1-C2-C3-C4 -180°; C3-C4-O5-H14 180°; C3-C4-C6-O7 0° | 6.63
5: C1-C2-C3-C4 -180°; C3-C4-O5-H14 0°; C3-C4-C6-O7 1° | 7.65

14
C=C/C=C(\O)C(=O)C#N conformer 1, 0.00 kcal/mol
C 1.9462 1.6291 -1.1422
C 0.7105 1.1124 -1.0760
C 0.3231 0.1673 -0.0578
C -0.9137 -0.3683 0.0334
O -1.9057 -0.0665 -0.8259
C -1.2875 -1.3251 1.0713
O -2.4091 -1.7931 1.1269
C -0.2636 -1.7089 2.0510
N 0.5408 -2.0151 2.8240
H 2.2169 2.3367 -1.9110
H 2.7078 1.3516 -0.4259
H -0.0425 1.3974 -1.7982
H 1.0552 -0.1369 0.6784
H -2.6782 -0.5806 -0.5479

14
C=C/C=C(\O)C(=O)C#N conformer 2, 1.85 kcal/mol
C -0.6269 2.3748 -0.6250
C 0.1776 1.8033 0.2863
C 0.3939 0.3831 0.4682
C -0.1652 -0.6326 -0.2279
O -1.0376 -0.4681 -1.2384
C 0.1329 -2.0329 0.0661
O -0.3849 -2.9327 -0.5689
C 1.0749 -2.3299 1.1515
N 1.8140 -2.5755 2.0071
H -0.7113 3.4506 -0.6655
H -1.2009 1.7924 -1.3271
H 0.7282 2.4421 0.9642
H 1.0777 0.0846 1.2509
H -1.2723 -1.3593 -1.5415

14
C=C/C=C(\O)C(=O)C#N conformer 3, 6.59 kcal/mol
C 1.6546 -2.0696 0.1660
C 0.6694 -1.3760 -0.4209
C 0.1726 -0.1239 0.1017
C -0.8155 0.6135 -0.4503
O -1.5106 0.3241 -1.5700
C -1.2560 1.8833 0.1533
O -2.1286 2.5837 -0.2977
C -0.5546 2.2859 1.3913
N -0.0206 2.6241 2.3605
H 2.1251 -1.7120 1.0715
H 2.0046 -3.0027 -0.2479
H 0.2305 -1.7786 -1.3276
H 0.6276 0.2548 1.0067
H -1.1986 -0.5066 -1.9365

14
C=C/C=C(\O)C(=O)C#N conformer 4, 6.63 kcal/mol
C 2.8443 0.7879 -0.3582
C 1.6907 0.1385 -0.5741
C 0.5064 0.3907 0.2087
C -0.6696 -0.2422 0.0207
O -0.8164 -1.1827 -0.9489
C -1.8181 0.0933 0.8821
O -1.8203 0.9055 1.7761
C -3.0500 -0.6741 0.5698
N -3.9643 -1.3141 0.2615
H 3.7210 0.5859 -0.9545
H 2.9284 1.5336 0.4209
H 1.6214 -0.6048 -1.3566
H 0.5358 1.1261 1.0008
H -1.7091 -1.5435 -0.9482

**acrolein (C=CC=O)**

conformer: shape; relative energy (kcal/mol)
1: C1-C2-C3-O4 180°; 0.00
2: C1-C2-C3-O4 1°; 2.07

8
C=CC=O conformer 1, 0.00 kcal/mol
C 0.0552 -0.3880 1.1540
C -0.5340 0.0250 0.0294
C 0.2771 0.3653 -1.1482
O -0.1831 0.7408 -2.2023
H 1.1329 -0.4755 1.2082
H -0.5099 -0.6466 2.0365
H -1.6065 0.1250 -0.0660
H 1.3683 0.2539 -1.0116

8
C=CC=O conformer 2, 2.07 kcal/mol
C -0.4658 -0.2207 1.1163
C 0.4384 -0.2590 0.1352
C 0.1795 0.3788 -1.1760
O -0.8366 0.9777 -1.4481
H -1.4090 0.2845 0.9615
H -0.2802 -0.6851 2.0729
H 1.3900 -0.7581 0.2621
H 0.9837 0.2818 -1.9238

**COC(=O)CCCc1ccc(OC)cc1**

conformer: shape | relative energy (kcal/mol)
1: C1-O2-C3-O4 1°; O2-C3-C5-C6 -168°; C3-C5-C6-C7 66°; C5-C6-C7-C8 57°; C6-C7-C8-C9 71° | 0.00
2: C1-O2-C3-O4 1°; O2-C3-C5-C6 -168°; C3-C5-C6-C7 67°; C5-C6-C7-C8 59°; C6-C7-C8-C9 -99° | 0.12
3: C1-O2-C3-O4 1°; O2-C3-C5-C6 -164°; C3-C5-C6-C7 67°; C5-C6-C7-C8 58°; C6-C7-C8-C9 -105° | 0.13
4: C1-O2-C3-O4 0°; O2-C3-C5-C6 -75°; C3-C5-C6-C7 -63°; C5-C6-C7-C8 -64°; C6-C7-C8-C9 -80° | 0.25
5: C1-O2-C3-O4 1°; O2-C3-C5-C6 -168°; C3-C5-C6-C7 70°; C5-C6-C7-C8 -179°; C6-C7-C8-C9 -92° | 0.46

**C=CO[C@H](/C=C/C1CCC1)c1ccc(Cl)cc1**

1: C1-C2-O3-C4 -4°; C2-O3-C4-C5 -161°; O3-C4-C5-C6 -127°; C5-C6-C7-C8 -127°; O3-C4-C11-C12 -150° | 0.00
2: C1-C2-O3-C4 0°; C2-O3-C4-C5 -77°; O3-C4-C5-C6 129°; C5-C6-C7-C8 -127°; O3-C4-C11-C12 -8° | 0.78
3: C1-C2-O3-C4 -3°; C2-O3-C4-C5 -165°; O3-C4-C5-C6 0°; C5-C6-C7-C8 9°; O3-C4-C11-C12 39° | 0.81
4: C1-C2-O3-C4 1°; C2-O3-C4-C5 -79°; O3-C4-C5-C6 -128°; C5-C6-C7-C8 -128°; O3-C4-C11-C12 -147° | 1.31
5: C1-C2-O3-C4 7°; C2-O3-C4-C5 -80°; O3-C4-C5-C6 -9°; C5-C6-C7-C8 -133°; O3-C4-C11-C12 -144° | 2.23

**C=CO[C@H](/C=C\C1CCC1)c1ccc(Cl)cc1**

1: C1-C2-O3-C4 1°; C2-O3-C4-C5 -77°; O3-C4-C5-C6 135°; C5-C6-C7-C8 -135°; O3-C4-C11-C12 2° | 0.00
2: C1-C2-O3-C4 -4°; C2-O3-C4-C5 -164°; O3-C4-C5-C6 138°; C5-C6-C7-C8 -145°; O3-C4-C11-C12 -156° | 0.00
3: C1-C2-O3-C4 179°; C2-O3-C4-C5 -69°; O3-C4-C5-C6 127°; C5-C6-C7-C8 -135°; O3-C4-C11-C12 0° | 0.34
4: C1-C2-O3-C4 -3°; C2-O3-C4-C5 -165°; O3-C4-C5-C6 128°; C5-C6-C7-C8 -175°; O3-C4-C11-C12 -153° | 1.16
5: C1-C2-O3-C4 3°; C2-O3-C4-C5 -72°; O3-C4-C5-C6 -31°; C5-C6-C7-C8 120°; O3-C4-C11-C12 29° | 1.33

**CC(=O)NCNc1cccc([N+](=O)[O-])c1**

1: C1-C2-N4-C5 176°; C2-N4-C5-N6 -65°; N4-C5-N6-C7 -62°; C5-N6-C7-C8 -27°; C10-C11-N12-O13 -180° | 0.00
2: C1-C2-N4-C5 177°; C2-N4-C5-N6 -66°; N4-C5-N6-C7 -62°; C5-N6-C7-C8 -28°; C10-C11-N12-O13 -1° | 0.05
3: C1-C2-N4-C5 179°; C2-N4-C5-N6 -119°; N4-C5-N6-C7 84°; C5-N6-C7-C8 -12°; C10-C11-N12-O13 178° | 1.03
4: C1-C2-N4-C5 176°; C2-N4-C5-N6 -64°; N4-C5-N6-C7 -176°; C5-N6-C7-C8 -162°; C10-C11-N12-O13 179°; hydrogen bond N6-H···O3 2.28 Å | 1.70
5: C1-C2-N4-C5 179°; C2-N4-C5-N6 -124°; N4-C5-N6-C7 81°; C5-N6-C7-C8 169°; C10-C11-N12-O13 173° | 2.09